Computed positions (Å), relaxed positions (Å), forces (kcal/mol/Å, ±0.2) and work on the way back, half of force times distance (kcal/mol), distorted molecules. Atoms in the order of the SMILES, hydrogens last

**C=C[C@H]1C(=O)N[C@H]1C#N**

atom x y z x0 y0 z0 Fx Fy Fz work
C1 -0.588 0.257 2.501 -0.473 0.149 2.452 40.3 -164.3 136.1 7.9
C2 -0.479 0.384 1.281 -0.443 0.418 1.149 -2.9 81.9 -211.8 15.3
C3 -0.092 -0.544 0.167 -0.043 -0.581 0.123 15.3 -16.5 1.2 0.7
C4 -1.087 -0.910 -0.973 -1.040 -0.807 -1.042 -26.7 43.9 -83.8 4.5
O5 -2.254 -1.181 -1.234 -2.169 -1.189 -1.138 54.9 -3.9 40.3 4.3
N6 -0.146 -0.439 -1.987 -0.111 -0.396 -1.966 -39.9 -14.1 -28.7 -1.3
C7 0.885 -0.028 -1.087 0.948 -0.125 -1.004 15.8 -145.6 42.0 9.3
C8 1.358 1.222 -0.946 1.379 1.273 -0.951 76.4 280.3 -16.9 8.0
N9 1.760 2.409 -0.985 1.720 2.377 -0.914 -55.3 -170.8 11.2 4.2
H10 -0.190 -0.956 2.821 -0.188 -0.823 2.832 -33.6 85.4 -2.2 5.6
H11 -0.950 0.931 3.194 -0.787 0.893 3.168 -9.2 25.0 29.0 -1.6
H12 -0.702 1.371 0.808 -0.734 1.397 0.789 -3.5 -9.7 14.1 -0.2
H13 0.313 -1.428 0.642 0.264 -1.521 0.579 6.3 -12.4 -5.3 0.6
H14 -0.249 -0.407 -3.083 -0.146 -0.299 -2.967 10.0 -0.4 74.8 4.8
H15 1.885 -0.691 -1.115 1.823 -0.765 -1.108 -48.0 21.3 -0.1 0.7

Sum of the work: 62.8 kcal/mol. Energy above the relaxed shape: 67.4 kcal/mol

**O=S(=O)(O)OCCBr**

atom x y z x0 y0 z0 Fx Fy Fz work
O1 0.267 1.477 1.239 0.267 1.477 1.239 -0.1 -1.3 0.7 0.0
S2 0.254 0.127 1.659 0.254 0.127 1.659 -0.2 3.8 -0.8 0.0
O3 1.148 -0.395 2.617 1.148 -0.395 2.617 0.3 -0.7 0.3 0.0
O4 -1.226 -0.140 2.136 -1.226 -0.140 2.136 -0.1 -0.8 0.3 0.0
O5 0.374 -0.813 0.413 0.374 -0.813 0.413 1.3 0.6 -2.8 0.0
C6 -0.336 -0.412 -0.790 -0.336 -0.412 -0.790 -13.4 -25.8 2.5 0.0
C7 0.570 0.282 -1.719 0.597 0.377 -1.675 15.5 103.9 38.2 6.0
Br8 -0.341 0.772 -3.322 -0.341 0.772 -3.322 -5.0 -3.8 -8.6 0.0
H9 -1.234 -0.941 2.676 -1.234 -0.941 2.676 -0.1 0.4 -0.2 0.0
H10 -1.219 0.166 -0.527 -1.219 0.166 -0.527 1.8 2.0 -1.8 0.0
H11 -0.637 -1.341 -1.262 -0.637 -1.341 -1.262 -6.1 -4.7 5.7 0.0
H12 1.477 -0.200 -1.938 1.477 -0.200 -1.938 19.3 -23.0 -9.2 0.0
H13 0.874 1.323 -1.225 0.874 1.323 -1.225 -13.3 -50.6 -24.2 0.0

Sum of the work: 6.0 kcal/mol. Energy above the relaxed shape: 6.4 kcal/mol

**NCC(O)(O)CB(O)O**

atom x y z x0 y0 z0 Fx Fy Fz work
N1 -1.708 1.308 -1.339 -1.699 1.344 -1.348 71.5 77.3 -7.1 1.7
C2 -0.334 0.798 -0.962 -0.388 0.809 -0.994 -58.7 55.8 67.5 0.8
C3 -0.467 0.228 0.527 -0.468 0.276 0.431 26.6 86.7 -82.8 6.0
O4 -1.304 -0.823 0.349 -1.329 -0.875 0.350 -29.5 -44.5 10.0 1.5
O5 -1.061 1.259 1.229 -1.059 1.225 1.262 -36.2 22.8 22.7 0.0
C6 0.872 -0.106 1.103 0.883 -0.109 1.005 37.4 -12.0 -80.4 4.2
B7 1.678 -1.380 0.206 1.619 -1.318 0.279 -22.4 119.9 96.1 7.9
O8 0.956 -2.254 -0.319 0.936 -2.324 -0.317 -77.3 -102.6 -68.0 4.3
O9 2.987 -1.481 0.262 2.981 -1.417 0.247 27.2 -46.8 -27.3 -1.4
H10 -2.297 0.621 -1.618 -2.337 0.588 -1.557 -45.0 -68.1 -15.5 1.6
H11 -1.638 1.909 -2.196 -1.644 1.934 -2.165 3.0 -13.4 30.6 0.3
H12 -0.030 0.058 -1.556 -0.034 0.014 -1.654 31.6 -66.3 -59.2 4.3
H13 0.345 1.642 -0.971 0.336 1.622 -1.009 2.2 0.4 0.5 0.0
H14 -1.717 -0.933 1.202 -1.704 -0.983 1.228 -10.2 -10.3 7.1 0.3
H15 -1.803 1.715 0.702 -1.715 1.669 0.702 40.4 -32.1 9.8 2.5
H16 1.515 0.788 1.040 1.505 0.788 1.039 -8.7 -4.3 11.1 0.0
H17 0.697 -0.411 2.071 0.716 -0.391 2.050 2.7 -14.8 56.5 -0.7
H18 -0.011 -2.153 -0.273 -0.013 -2.175 -0.219 15.8 5.5 4.4 0.0
H19 3.354 -0.710 0.586 3.415 -0.677 0.669 29.7 46.7 23.9 2.7

Sum of the work: 36.0 kcal/mol. Energy above the relaxed shape: 36.0 kcal/mol